Enthalpies of homolysis (computed, gas phase, 298.15 K, some bonds left out, ±1.8 kJ/mol):

**O=C(CBr)CBr**

bond: radicals formed, enthalpy of homolysis (kJ/mol)
C-C: O=[C]CBr + [CH2]Br, 337
C-Br: [CH2]C(=O)CBr + [Br], 260
C-H: O=C([CH]Br)CBr + [H], 382

**O=C(O)CS(=O)(=O)NCCl**

C-O: O=[C]CS(=O)(=O)NCCl + [OH], 461
C-C: O=[C]O + [CH2]S(=O)(=O)NCCl, 388
C-S: [CH2]C(=O)O + O=[S](=O)NCCl, 291
N-S: O=C(O)C[S](=O)=O + [NH]CCl, 328
C-N: [NH]S(=O)(=O)CC(=O)O + [CH2]Cl, 386
C-Cl: [CH2]NS(=O)(=O)CC(=O)O + [Cl], 340
O-H: [O]C(=O)CS(=O)(=O)NCCl + [H], 471
C-H: O=C(O)[CH]S(=O)(=O)NCCl + [H], 414
N-H: O=C(O)CS(=O)(=O)[N]CCl + [H], 457
C-H: O=C(O)CS(=O)(=O)N[CH]Cl + [H], 408

**CCc1cc(S(C)(=O)=O)cc(NC(C)=O)n1**

C-C: [CH3] + [CH2]c1cc(S(C)(=O)=O)cc(NC(C)=O)n1, 331
C-C: [CH2]C + CC(=O)Nc1cc(S(C)(=O)=O)c[c]n1, 421
C-S: CCc1c[c]cc(NC(C)=O)n1 + C[S](=O)=O, 338
C-S: CCc1cc([S](=O)=O)cc(NC(C)=O)n1 + [CH3], 302
C-N: CCc1cc(S(C)(=O)=O)c[c]n1 + CC([NH])=O, 464
C-N: CCc1cc(S(C)(=O)=O)cc([NH])n1 + C[C]=O, 368
C-C: CCc1cc(S(C)(=O)=O)cc(N[C]=O)n1 + [CH3], 373
C-H: [CH2]Cc1cc(S(C)(=O)=O)cc(NC(C)=O)n1 + [H], 427
C-H: CCc1[c]c(S(C)(=O)=O)cc(NC(C)=O)n1 + [H], 485
C-H: [CH2]S(=O)(=O)c1cc(CC)nc(NC(C)=O)c1 + [H], 437
C-H: CCc1cc(S(C)(=O)=O)[c]c(NC(C)=O)n1 + [H], 479
N-H: CCc1cc(S(C)(=O)=O)cc([N]C(C)=O)n1 + [H], 438
C-H: [CH2]C(=O)Nc1cc(S(C)(=O)=O)cc(CC)n1 + [H], 410

**COC(=O)c1ncc(C(C)(C)C)cn1**

C-O: [CH3] + CC(C)(C)c1cnc(C([O])=O)nc1, 359
C-O: C[O] + CC(C)(C)c1cnc([C]=O)nc1, 413
C-C: CO[C]=O + CC(C)(C)c1cn[c]nc1, 410
C-C: COC(=O)c1nc[c]cn1 + C[C](C)C, 424
C-C: COC(=O)c1ncc([C](C)C)cn1 + [CH3], 315
C-H: [CH2]OC(=O)c1ncc(C(C)(C)C)cn1 + [H], 414
C-H: COC(=O)c1n[c]c(C(C)(C)C)cn1 + [H], 439
C-H: [CH2]C(C)(C)c1cnc(C(=O)OC)nc1 + [H], 428

**OCOCCl**

C-O: [OH] + [CH2]OCCl, 415
C-O: [CH2]O + [O]CCl, 373
C-O: [O]CO + [CH2]Cl, 355
C-Cl: [CH2]OCO + [Cl], 350
O-H: [O]COCCl + [H], 439
C-H: O[CH]OCCl + [H], 410
C-H: OCO[CH]Cl + [H], 406

**O=C=C(Br)CCF**

C-Br: O=C=[C]CCF + [Br], 274
C-C: O=C=[C]Br + [CH2]CF, 383
C-C: [CH2]C(Br)=C=O + [CH2]F, 338
C-F: [CH2]CC(Br)=C=O + [F], 473
C-H: O=C=C(Br)[CH]CF + [H], 376
C-H: O=C=C(Br)C[CH]F + [H], 419

**OC=CCC1CC1**

C-O: [OH] + [CH]=CCC1CC1, 457
C-C: [CH]=CO + [CH2]C1CC1, 414
C-C: [CH2]C=CO + [CH]1CC1, 344
O-H: [O]C=CCC1CC1 + [H], 343
C-H: O[C]=CCC1CC1 + [H], 459
C-H: OC=[C]CC1CC1 + [H], 462
C-H: OC=C[CH]C1CC1 + [H], 348
C-H: OC=CC[C]1CC1 + [H], 440
C-H: OC=CCC1[CH]C1 + [H], 450